Computed tautomers (gas phase, 298.15 K, from a machine-learned potential, ±0.2 kcal/mol)

tautomer A  tautomer B  ΔH (A to B) (kcal/mol)  ΔG (A to B) (kcal/mol)
CC1CC1=O    CC1C=C1O    22.2                    22.0
CC1CC1=O    CC1=C(O)C1  20.4                    19.7